## Calculated conformers (isolated molecules, atoms numbered as in the SMILES, hydrogens last, machine-learned potential, ±0.1 kcal/mol)

### COc1ccc(-c2ncccc2[S@@](C)=O)cc1

| conformer | shape | relative energy (kcal/mol) |
| --- | --- | --- |
| 1 | C1-O2-C3-C4 1°; C5-C6-C7-N8 -137°; C11-C12-S13-C14 -111° | 0.00 |
| 2 | C1-O2-C3-C4 0°; C5-C6-C7-N8 42°; C11-C12-S13-C14 -111° | 0.10 |
| 3 | C1-O2-C3-C4 1°; C5-C6-C7-N8 138°; C11-C12-S13-C14 126° | 3.73 |

### COc1ccc(-c2ncccc2S)cc1

| conformer | shape | relative energy (kcal/mol) |
| --- | --- | --- |
| 1 | C1-O2-C3-C4 -179°; C5-C6-C7-N8 129°; C11-C12-S13-H24 165° | 0.00 |
| 2 | C1-O2-C3-C4 -1°; C5-C6-C7-N8 130°; C11-C12-S13-H24 164° | 0.02 |
| 3 | C1-O2-C3-C4 180°; C5-C6-C7-N8 134°; C11-C12-S13-H24 10° | 0.18 |
| 4 | C1-O2-C3-C4 -1°; C5-C6-C7-N8 -45°; C11-C12-S13-H24 -107° | 2.52 |

### COc1ccc(-c2ncccc2SC)cc1

| conformer | shape | relative energy (kcal/mol) |
| --- | --- | --- |
| 1 | C1-O2-C3-C4 -179°; C5-C6-C7-N8 134°; C11-C12-S13-C14 123° | 0.00 |
| 2 | C1-O2-C3-C4 180°; C5-C6-C7-N8 43°; C11-C12-S13-C14 -121° | 0.00 |
| 3 | C1-O2-C3-C4 0°; C5-C6-C7-N8 43°; C11-C12-S13-C14 73° | 1.91 |

### COc1cccnc1B(O)O

| conformer | shape | relative energy (kcal/mol) |
| --- | --- | --- |
| 1 | C1-O2-C3-C4 1°; N7-C8-B9-O10 180°; C8-B9-O10-H18 0°; C8-B9-O11-H19 0°; hydrogen bond O11-H···N7 2.18 Å | 0.00 |
| 2 | C1-O2-C3-C4 1°; N7-C8-B9-O10 0°; C8-B9-O10-H18 0°; C8-B9-O11-H19 180°; hydrogen bond O10-H···N7 2.12 Å | 2.08 |
| 3 | C1-O2-C3-C4 -1°; N7-C8-B9-O10 1°; C8-B9-O10-H18 180°; C8-B9-O11-H19 0° | 4.20 |

### COc1cccnc1C(F)F

| conformer | shape | relative energy (kcal/mol) |
| --- | --- | --- |
| 1 | C1-O2-C3-C4 0°; N7-C8-C9-F10 120° | 0.00 |
| 2 | C1-O2-C3-C4 0°; N7-C8-C9-F10 -23° | 1.40 |
| 3 | C1-O2-C3-C4 59°; N7-C8-C9-F10 118° | 2.27 |

### COc1cccnc1Cc1ccccc1

| conformer | shape | relative energy (kcal/mol) |
| --- | --- | --- |
| 1 | C1-O2-C3-C4 4°; N7-C8-C9-C10 -100°; C8-C9-C10-C11 68° | 0.00 |
| 2 | C1-O2-C3-C4 -2°; N7-C8-C9-C10 96°; C8-C9-C10-C11 -72° | 0.02 |
| 3 | C1-O2-C3-C4 -4°; N7-C8-C9-C10 104°; C8-C9-C10-C11 -60° | 0.05 |
| 4 | C1-O2-C3-C4 0°; N7-C8-C9-C10 5°; C8-C9-C10-C11 89° | 2.09 |